# Conformers (calculated, gas phase, atoms numbered as in the SMILES, hydrogens last, from a machine-learned potential, ±0.1 kcal/mol)

## CO[C@@H]1CCC[C@@H](O)[C@@]1([C@H](N)/C=C\B(O)O)[C@H](C)C1CCC1

| conformer | shape | relative energy (kcal/mol) |
| --- | --- | --- |
| 1 | C1-O2-C3-C4 -70°; C6-C7-O8-H34 25°; C7-C9-C10-N11 -71°; C9-C10-N11-H36 -86°; C9-C10-C12-C13 -146°; O2 on C3 equatorial; O8 on C7 axial; C10 on C9 axial; C17 on C9 equatorial | 0.00 |
| 2 | C1-O2-C3-C4 -76°; C6-C7-O8-H34 -56°; C7-C9-C10-N11 -176°; C9-C10-N11-H36 40°; C9-C10-C12-C13 -140°; O2 on C3 equatorial; O8 on C7 axial; C10 on C9 axial; C17 on C9 equatorial; hydrogen bond N11-H···O2 2.02 Å | 2.56 |
| 3 | C1-O2-C3-C4 -70°; C6-C7-O8-H34 40°; C7-C9-C10-N11 -86°; C9-C10-N11-H36 -76°; C9-C10-C12-C13 -125°; O2 on C3 equatorial; O8 on C7 axial; C10 on C9 axial; C17 on C9 equatorial | 2.75 |

## CO[C@@H]1CCC[C@@H](S(=O)(=O)c2nccc(Oc3cccnc3)n2)C1

| conformer | shape | relative energy (kcal/mol) |
| --- | --- | --- |
| 1 | C1-O2-C3-C4 -170°; C6-C7-S8-O9 166°; C7-S8-C11-N12 -140°; C14-C15-O16-C17 180°; C15-O16-C17-C18 85°; O2 on C3 axial; S8 on C7 equatorial | 0.00 |
| 2 | C1-O2-C3-C4 -162°; C6-C7-S8-O9 51°; C7-S8-C11-N12 136°; C14-C15-O16-C17 178°; C15-O16-C17-C18 -65°; O2 on C3 equatorial; S8 on C7 axial | 2.26 |
| 3 | C1-O2-C3-C4 -157°; C6-C7-S8-O9 -61°; C7-S8-C11-N12 78°; C14-C15-O16-C17 -176°; C15-O16-C17-C18 122°; O2 on C3 equatorial; S8 on C7 axial | 2.95 |
| 4 | C1-O2-C3-C4 -172°; C6-C7-S8-O9 50°; C7-S8-C11-N12 150°; C14-C15-O16-C17 -2°; C15-O16-C17-C18 -93°; O2 on C3 axial; S8 on C7 equatorial | 3.15 |

## CO[C@@H]1CCC[C@H](S(=O)(=O)c2nccc(Oc3cccnc3)n2)C1

| conformer | shape | relative energy (kcal/mol) |
| --- | --- | --- |
| 1 | C1-O2-C3-C4 -165°; C6-C7-S8-O9 56°; C7-S8-C11-N12 166°; C14-C15-O16-C17 -178°; C15-O16-C17-C18 119°; O2 on C3 equatorial; S8 on C7 equatorial | 0.00 |
| 2 | C1-O2-C3-C4 -167°; C6-C7-S8-O9 -75°; C7-S8-C11-N12 -25°; C14-C15-O16-C17 180°; C15-O16-C17-C18 -56°; O2 on C3 equatorial; S8 on C7 equatorial | 0.67 |
| 3 | C1-O2-C3-C4 -75°; C6-C7-S8-O9 -43°; C7-S8-C11-N12 -173°; C14-C15-O16-C17 178°; C15-O16-C17-C18 -113°; O2 on C3 equatorial; S8 on C7 equatorial | 0.78 |
| 4 | C1-O2-C3-C4 -168°; C6-C7-S8-O9 178°; C7-S8-C11-N12 29°; C14-C15-O16-C17 -1°; C15-O16-C17-C18 100°; O2 on C3 equatorial; S8 on C7 equatorial | 3.54 |
| 5 | C1-O2-C3-C4 -71°; C6-C7-S8-O9 61°; C7-S8-C11-N12 -34°; C14-C15-O16-C17 5°; C15-O16-C17-C18 82°; O2 on C3 equatorial; S8 on C7 equatorial | 3.85 |